Bonds broken and formed, calculated (isolated molecules, 298.15 K, bond dissociation enthalpies in kJ/mol, machine-learned potential, ±2 kJ/mol):

CCNC(=O)CC(C)C + hydrogen fluoride (F) → CC(C)CF + CCNC=O; broken C-C in CCNC(=O)CC(C)C 369.5, F-H in hydrogen fluoride (F) 570.3; formed C-F in CC(C)CF 473.8, C-H in CCNC=O 393.9; ΔH 939.8 - 867.7 = 72.1 kJ/mol

N#CCC=Cc1cccc(Br)c1 + hydrogen ([H][H]) → C=Cc1cccc(Br)c1 + acetonitrile (CC#N); broken C-C in N#CCC=Cc1cccc(Br)c1 393.4, H-H in hydrogen ([H][H]) 435.4; formed C-H in C=Cc1cccc(Br)c1 464.6, C-H in acetonitrile (CC#N) 403.1; ΔH 828.8 - 867.7 = -38.9 kJ/mol